## Conformers (computed, isolated molecules, atoms numbered as in the SMILES, hydrogens last, from a machine-learned potential, ±0.4 kJ/mol)

### O=C/C=C/C=C\C=C\Cc1ccccc1

conformer: shape | relative energy (kJ/mol)
1: O1-C2-C3-C4 -180°; C3-C4-C5-C6 -180°; C5-C6-C7-C8 -180°; C7-C8-C9-C10 0°; C8-C9-C10-C11 89° | 0.0
2: O1-C2-C3-C4 -180°; C3-C4-C5-C6 -180°; C5-C6-C7-C8 -180°; C7-C8-C9-C10 -119°; C8-C9-C10-C11 -122° | 2.9
3: O1-C2-C3-C4 180°; C3-C4-C5-C6 179°; C5-C6-C7-C8 -179°; C7-C8-C9-C10 121°; C8-C9-C10-C11 100° | 3.3
4: O1-C2-C3-C4 -1°; C3-C4-C5-C6 -180°; C5-C6-C7-C8 180°; C7-C8-C9-C10 0°; C8-C9-C10-C11 -88° | 8.3

### O=C/C=C/C=C\C=C\Cl

1: O1-C2-C3-C4 180°; C3-C4-C5-C6 180°; C5-C6-C7-C8 -180° | 0.0
2: O1-C2-C3-C4 0°; C3-C4-C5-C6 -180°; C5-C6-C7-C8 180° | 6.7
3: O1-C2-C3-C4 179°; C3-C4-C5-C6 174°; C5-C6-C7-C8 -43° | 12.8
4: O1-C2-C3-C4 180°; C3-C4-C5-C6 37°; C5-C6-C7-C8 -175° | 13.7
5: O1-C2-C3-C4 2°; C3-C4-C5-C6 173°; C5-C6-C7-C8 -40° | 20.1

### O=C/C=C/C=C/C=C\O

1: O1-C2-C3-C4 180°; C3-C4-C5-C6 180°; C5-C6-C7-C8 -180°; C7-C8-O9-H17 -180° | 0.0
2: O1-C2-C3-C4 180°; C3-C4-C5-C6 178°; C5-C6-C7-C8 -35°; C7-C8-O9-H17 -6° | 7.7
3: O1-C2-C3-C4 0°; C3-C4-C5-C6 -180°; C5-C6-C7-C8 180°; C7-C8-O9-H17 0° | 7.8
4: O1-C2-C3-C4 0°; C3-C4-C5-C6 -180°; C5-C6-C7-C8 -180°; C7-C8-O9-H17 -180° | 8.1
5: O1-C2-C3-C4 -179°; C3-C4-C5-C6 -19°; C5-C6-C7-C8 179°; C7-C8-O9-H17 -1° | 13.6

### O=C/C=C/C=C\C=C/OC(F)(F)F

1: O1-C2-C3-C4 -180°; C3-C4-C5-C6 180°; C5-C6-C7-C8 -180°; C7-C8-O9-C10 -179°; C8-O9-C10-F11 180° | 0.0
2: O1-C2-C3-C4 0°; C3-C4-C5-C6 -180°; C5-C6-C7-C8 180°; C7-C8-O9-C10 179°; C8-O9-C10-F11 -60° | 6.0
3: O1-C2-C3-C4 -180°; C3-C4-C5-C6 -175°; C5-C6-C7-C8 50°; C7-C8-O9-C10 -160°; C8-O9-C10-F11 -179° | 13.0
4: O1-C2-C3-C4 180°; C3-C4-C5-C6 177°; C5-C6-C7-C8 -49°; C7-C8-O9-C10 -169°; C8-O9-C10-F11 -180° | 13.3
5: O1-C2-C3-C4 -4°; C3-C4-C5-C6 -38°; C5-C6-C7-C8 174°; C7-C8-O9-C10 176°; C8-O9-C10-F11 -179° | 20.9

### O=C/C=C/C=C\C=C\OC(F)(F)F

1: O1-C2-C3-C4 180°; C3-C4-C5-C6 -180°; C5-C6-C7-C8 180°; C7-C8-O9-C10 180°; C8-O9-C10-F11 180° | 0.0
2: O1-C2-C3-C4 -180°; C3-C4-C5-C6 180°; C5-C6-C7-C8 180°; C7-C8-O9-C10 0°; C8-O9-C10-F11 180° | 4.9
3: O1-C2-C3-C4 0°; C3-C4-C5-C6 180°; C5-C6-C7-C8 180°; C7-C8-O9-C10 -179°; C8-O9-C10-F11 60° | 6.6
4: O1-C2-C3-C4 179°; C3-C4-C5-C6 173°; C5-C6-C7-C8 -42°; C7-C8-O9-C10 -178°; C8-O9-C10-F11 -61° | 12.2
5: O1-C2-C3-C4 -180°; C3-C4-C5-C6 -173°; C5-C6-C7-C8 43°; C7-C8-O9-C10 -171°; C8-O9-C10-F11 -60° | 12.3

### O=C/C=C/C=C/C=C/[SiH3]

1: O1-C2-C3-C4 180°; C3-C4-C5-C6 180°; C5-C6-C7-C8 180° | 0.0
2: O1-C2-C3-C4 0°; C3-C4-C5-C6 -180°; C5-C6-C7-C8 -180° | 7.2
3: O1-C2-C3-C4 180°; C3-C4-C5-C6 -180°; C5-C6-C7-C8 23° | 12.7
4: O1-C2-C3-C4 0°; C3-C4-C5-C6 -180°; C5-C6-C7-C8 -24° | 20.0
5: O1-C2-C3-C4 1°; C3-C4-C5-C6 -21°; C5-C6-C7-C8 179° | 20.8